Computed geometry (isolated molecules, Å, at the energy minimum):

21
C8H7N3O2S
H 0.982 1.547 -3.127
H 2.616 2.024 -1.478
C -1.594 -0.972 1.901
S -2.496 -0.640 -2.563
C -0.348 0.316 -2.006
H -2.082 -2.968 1.452
C -1.584 -2.117 0.999
H 0.972 0.384 0.605
N 2.755 1.382 0.913
C 0.858 1.121 -2.141
N -0.600 -0.459 -0.897
C 1.772 0.986 0.190
H -1.572 0.787 3.329
H 3.388 1.282 2.656
C -1.587 -0.040 2.663
H -0.561 -2.383 0.739
C -1.748 -1.039 -1.063
C 1.777 1.400 -1.198
O 2.608 0.927 2.224
N -1.229 0.335 -2.986
O -2.329 -1.873 -0.210
SMILES: C#CCOc1nc(/C=C\C=N\O)ns1

45
C14H22N6O2S
N 1.423 1.733 -0.633
H -0.422 0.639 -4.354
H 5.540 -3.723 4.986
H 0.047 1.778 -3.093
H -1.524 -2.058 -2.025
H -3.989 0.413 -3.449
H -2.105 0.083 0.191
H 2.017 1.114 -1.159
N 1.407 0.219 -3.319
C -1.154 -1.438 -2.835
N -2.231 0.576 -2.326
N -0.958 2.774 2.857
C -0.695 0.392 2.516
H -2.201 1.324 3.682
O 2.049 -1.427 3.595
H -2.398 1.467 1.936
C 2.712 -2.490 2.905
C 0.102 1.456 -0.588
C -0.893 -0.007 -2.357
H -1.482 -1.542 -0.061
H 2.004 -3.295 2.712
N 0.287 0.072 3.446
C -2.912 0.376 -3.591
C -0.497 -0.466 1.476
H 1.444 -0.724 -3.683
C 4.733 -3.365 4.397
H -1.611 3.496 3.135
H 0.512 0.590 4.276
C -1.664 1.493 2.745
S -2.428 -1.302 -4.125
H 3.075 -2.130 1.942
H -2.630 1.081 -4.379
H 1.977 0.774 -3.945
C 3.815 -2.954 3.736
N 0.591 -1.304 1.731
H -2.208 1.547 -2.036
C 0.025 0.720 -3.359
O -0.737 2.293 -0.274
C 1.013 -0.929 2.905
C -0.277 0.023 -0.941
H 1.699 2.693 -0.518
H -0.266 -1.905 -3.258
H 0.632 -0.578 -0.957
H -0.628 3.027 1.932
C -1.197 -0.514 0.162
SMILES: C#CCOc1nc(C[C@H](C(N)=O)[C@@]2(CN)CSCN2)c(CN)[nH]1

13
C5H4N2O2
N 1.207 -1.950 -0.359
C -1.017 1.630 1.658
C 0.487 -0.788 -0.459
C 1.391 -2.228 -1.605
O 0.860 -1.359 -2.462
N 0.240 -0.372 -1.674
C -1.338 2.145 2.697
C -0.650 1.040 0.381
O 0.092 -0.163 0.638
H -1.618 2.594 3.617
H -0.034 1.724 -0.203
H -1.536 0.797 -0.207
H 1.916 -3.069 -2.024
SMILES: C#CCOc1ncon1

29
C9H14N3OPS
C -1.233 0.050 -3.426
C 3.944 1.009 0.566
C 0.263 0.362 0.798
H -0.523 2.101 0.125
C 1.764 -1.799 1.741
H 1.102 0.519 0.113
H -4.250 -1.097 -3.182
N -3.382 -1.112 -3.693
H 2.359 -2.245 2.537
S -0.043 0.345 -2.209
H 2.818 0.541 3.543
H 1.026 -2.528 1.413
H -1.082 0.425 -4.423
H 1.837 1.824 2.849
H -2.104 0.709 1.461
C -2.171 -0.950 -1.546
H -3.487 -0.631 -4.571
N -0.376 1.623 1.003
C 3.211 0.957 1.524
C -1.011 -0.468 -1.023
C -2.296 -0.653 -2.939
H 2.416 -1.541 0.907
C 2.288 0.853 2.642
H -2.893 -1.508 -0.968
O -0.605 -0.662 0.254
P 0.880 -0.340 2.405
N -1.625 1.576 1.686
H -1.430 1.561 2.678
H 4.604 1.076 -0.263
SMILES: C#CC[P@](C)[C@H](NN)Oc1cc(N)cs1

35
C13H20ClP
H 2.513 0.655 2.317
H 1.869 2.997 0.461
H -1.169 -1.864 1.962
C 2.642 1.212 -0.460
H -2.465 1.624 -3.334
C 2.494 2.144 0.742
C -0.306 0.062 2.522
C 0.534 0.831 1.509
H -3.310 -2.880 -1.416
C -1.997 0.701 -3.098
Cl 1.733 -1.532 0.827
C -0.828 -1.620 -2.530
H -2.285 -0.523 1.753
H -0.858 0.732 3.179
C 1.853 1.440 1.940
P -1.079 -2.196 -0.771
C 0.671 -0.137 0.330
H 3.033 1.767 -1.314
H 1.487 -0.156 -1.671
C -1.242 -0.818 1.657
C 1.321 0.550 -0.858
H 3.370 0.433 -0.226
H 1.690 2.148 2.754
H 0.244 -1.581 -2.722
C -2.916 -2.131 -0.730
H -0.086 1.643 1.106
H 0.616 1.303 -1.219
H -1.229 -2.416 -3.162
H -1.326 0.162 -0.285
H 0.338 -0.559 3.143
H -3.304 -1.151 -1.012
H 3.470 2.546 1.017
C -1.454 -0.353 -2.871
H -3.260 -2.383 0.272
C -0.765 -0.650 0.190
SMILES: C#CC[P@](C)[C@H]1CC[C@H]2CCCC[C@@]21Cl

39
C14H17N6OP
C 0.692 3.480 -1.472
N 1.754 3.167 0.617
H 0.498 -4.818 3.325
C 0.574 1.498 -0.407
H -2.384 -1.354 2.156
H -0.554 -4.161 4.582
N 0.332 4.218 -2.587
H -1.433 -4.955 -0.205
H -0.232 3.698 -3.241
H -2.293 -1.875 3.830
C -0.906 -3.110 -1.211
H 0.685 -3.123 3.841
H 0.461 6.983 -4.411
H -1.937 -3.039 -1.553
H 0.813 -2.459 1.448
H 1.169 0.576 3.217
C 1.464 3.963 -0.402
C -0.017 -3.030 1.031
N -0.680 -2.238 -0.045
C 0.033 6.017 -4.170
O 1.309 6.231 -2.152
C -1.710 -1.757 2.914
H 1.840 4.970 -0.372
H 1.339 -4.085 -0.030
C 0.358 -0.111 3.203
P -1.244 -3.469 2.362
N 0.240 2.239 -1.476
H 0.222 5.315 -4.981
H -1.046 6.121 -4.055
C -0.595 -0.846 3.119
H -0.156 -5.163 -1.414
C 0.112 0.157 -0.353
C -0.272 -0.987 -0.238
N 0.436 -4.255 0.398
C -0.555 -4.495 -0.656
N 1.317 1.913 0.633
C -0.031 -3.926 3.656
H -0.238 -2.823 -2.024
C 0.635 5.534 -2.877
SMILES: C#CC[P@](C)[C@H]1NCCN1C#Cc1nncc(NC(C)=O)n1